## Calculated tautomeric equilibria (gas phase, 298.15 K, from a machine-learned potential, ±0.6 kcal/mol)

| tautomer A | tautomer B | ΔH (A to B) (kcal/mol) | ΔG (A to B) (kcal/mol) | B at equilibrium (%) |
| --- | --- | --- | --- | --- |
| O=Cc1ccc2nc([N+](=O)[O-])[nH]c2c1 | O=[N+]([O-])C1=Nc2cc(=CO)ccc2=N1 | 30.6 | 30.6 | <1 |
| O=Cc1ccc2nc([N+](=O)[O-])[nH]c2c1 | O=Cc1ccc2[nH]c([N+](=O)[O-])nc2c1 | -0.3 | -0.3 | 63 |
| O=Cc1ccc2nc([N+](=O)[O-])[nH]c2c1 | O=CC1C=CC2=NC([N+](=O)[O-])=NC2=C1 | 40.6 | 39.8 | <1 |
| C=Cc1cccc(CCC=O)c1 | C=Cc1cccc(CC=CO)c1 | 9.0 | 8.9 | <1 |
| CC(=O)CCC(=O)N(C)CCC(C)=O | C=C(O)CCC(=O)N(C)CCC(C)=O | 10.3 | 11.2 | <1 |
| CC(=O)CCC(=O)N(C)CCC(C)=O | CC(O)=CC=C(O)N(C)CC=C(C)O | 44.2 | 45.5 | <1 |
| CC(=O)CCC(=O)N(C)CCC(C)=O | C=C(O)CC=C(O)N(C)CC=C(C)O | 48.2 | 49.3 | <1 |
| CC(=O)CCC(=O)N(C)CCC(C)=O | C=C(O)CCN(C)C(O)=CCC(C)=O | 34.9 | 36.1 | <1 |
| CC(C)CNC(=O)C(N)Br | CC(C)CNC(O)=C(N)Br | 24.1 | 24.4 | <1 |
| CC(C)CNC(=O)C(N)Br | CC(C)CNC(O)C(=N)Br | 24.4 | 24.6 | <1 |
| CC(C)CNC(=O)C(N)Br | CC(C)CN=C(O)C(N)Br | 15.8 | 15.8 | <1 |
| CSc1ncccc1S | CSC1=NC=CCC1=S | 26.4 | 26.3 | <1 |
| CC(=O)CCOCOC[Si](C)(C)C | C=C(O)CCOCOC[Si](C)(C)C | 12.2 | 14.1 | <1 |
| CC(=O)CCOCOC[Si](C)(C)C | CC(O)=CCOCOC[Si](C)(C)C | 6.3 | 8.4 | <1 |
| CN(C)COC(=O)Cc1ccncc1 | CN(C)COC(O)=Cc1ccncc1 | 20.4 | 20.9 | <1 |
| CN(C)COC(=O)Cc1ccncc1 | CN(C)COC(=O)C=C1C=CNC=C1 | 13.0 | 12.7 | <1 |
| N#CCNC(=O)NCN | N#CCNC(O)=NCN | 12.5 | 12.9 | <1 |
| N#CCNC(=O)NCN | N#CCN=C(O)NCN | 14.3 | 14.8 | <1 |
| CC(=O)CN(C)C(=O)CCc1ccccc1 | CC(=O)CN(C)C(O)=CCc1ccccc1 | 24.6 | 24.8 | <1 |
| CC(=O)CN(C)C(=O)CCc1ccccc1 | CC(O)=CN(C)C(O)=CCc1ccccc1 | 30.6 | 30.9 | <1 |
| CC(=O)CN(C)C(=O)CCc1ccccc1 | C=C(O)CN(C)C(O)=CCc1ccccc1 | 35.4 | 36.1 | <1 |
| CC(=O)CN(C)C(=O)CCc1ccccc1 | CC(O)=CN(C)C(=O)CCc1ccccc1 | 7.5 | 8.7 | <1 |
| CC(=O)c1c[nH]c(C(C)=O)n1 | C=C(O)C1=NC(C(C)=O)C=N1 | 32.0 | 33.1 | <1 |
| CC(=O)c1c[nH]c(C(C)=O)n1 | C=C(O)c1c[nH]c(C(C)=O)n1 | 11.1 | 11.9 | <1 |
| CC(=O)c1c[nH]c(C(C)=O)n1 | CC(=O)C1=NC(C(C)=O)C=N1 | 29.1 | 29.1 | <1 |
| CC(=O)c1c[nH]c(C(C)=O)n1 | CC(=O)C1=NC(=C(C)O)C=N1 | 19.7 | 20.4 | <1 |
| OCC1(C=NO)CCSCN1 | O=NCC1(CO)CCSCN1 | 17.3 | 16.7 | <1 |
| CCCC=CC(N)=O | CCCC=CC(=N)O | 10.7 | 11.6 | <1 |